Electron affinities of radicals (computed, gas phase, 298.15 K, from a machine-learned potential, ±2 kJ/mol):

radical: anion | electron affinity (kJ/mol)
CC(C)C(C)(C)[CH]C#N: CC(C)C(C)(C)[CH-]C#N | 147.5
C=Cc1cccc(C([O])=O)n1: C=Cc1cccc(C(=O)[O-])n1 | 346.0